# Geometry and vibrations of C[S@@](=O)/C=C(/c1ccc(Cl)cc1)C1CC1, C12H13ClOS (calculated, isolated molecules, Å, at the energy minimum)

28
C[S@@](=O)/C=C(/c1ccc(Cl)cc1)C1CC1
C -2.4295 3.0588 -0.8248
S -0.9282 2.4687 -1.6196
O -0.0088 3.6319 -1.6774
C -0.3895 1.4909 -0.2438
C -0.1418 0.1731 -0.3078
C 0.3780 -0.5390 0.8822
C 0.0155 -1.8670 1.1221
C 0.4677 -2.5413 2.2485
C 1.3116 -1.8877 3.1358
Cl 1.8958 -2.7265 4.5311
C 1.7063 -0.5752 2.9112
C 1.2365 0.0906 1.7878
C -0.4176 -0.6267 -1.5413
C 0.3165 -0.3090 -2.8160
C 0.6282 -1.5710 -2.0668
H -2.1630 3.5408 0.1138
H -3.1044 2.2206 -0.6597
H -2.8773 3.7811 -1.5032
H -0.2131 2.0748 0.6536
H -0.6308 -2.3791 0.4232
H 0.1761 -3.5636 2.4375
H 2.3804 -0.0900 3.6013
H 1.5636 1.1041 1.6003
H -1.4454 -0.9462 -1.6594
H 1.0448 0.4876 -2.7753
H -0.2333 -0.3775 -3.7416
H 1.5643 -1.6126 -1.5291
H 0.2974 -2.5105 -2.4826

Vibrational wavenumbers, cm⁻¹: 14, 44, 51, 68, 72, 118, 139, 185, 212, 224, 259, 302, 317, 326, 369, 390, 416, 442, 490, 507, 614, 639, 687, 698, 727, 744, 801, 810, 828, 836, 844, 862, 899, 950, 958, 969, 974, 986, 1014, 1035, 1065, 1090, 1100, 1120, 1124, 1127, 1131, 1200, 1204, 1226, 1243, 1291, 1314, 1328, 1332, 1405, 1430, 1452, 1472, 1474, 1514, 1530, 1607, 1641, 1647, 3040, 3143, 3147, 3148, 3150, 3151, 3154, 3190, 3194, 3213, 3214, 3231, 3245
Zero-point energy: 137.4 kcal/mol
Entropy at 298.15 K (vibrations below 60 cm^-1 counted as 60): 523.4 J/(mol K)
Rotational constants (GHz): 1.002, 0.212, 0.190